**Computed conformers (isolated molecules, atoms numbered as in the SMILES, hydrogens last, ±0.1 kcal/mol)**

NC[C@H]1[C@H](CCO)N1C(=O)[C@@H]1[C@H](O)CC[C@H]2[C@H](C(N)=O)[C@@]21F:

conformer	shape	relative energy (kcal/mol)
1	H23-N1-C2-C3 65°; N1-C2-C3-C4 -6°; C3-C4-C5-C6 -166°; C4-C5-C6-O7 -71°; C5-C6-O7-H33 74°; hydrogen bond O7-H···O20 1.91 Å; hydrogen bond O13-H···O10 1.85 Å; hydrogen bond N19-H···N1 2.03 Å	0.00
2	H23-N1-C2-C3 62°; N1-C2-C3-C4 -145°; C3-C4-C5-C6 86°; C4-C5-C6-O7 61°; C5-C6-O7-H33 179°; hydrogen bond O13-H···O10 1.88 Å	0.97
3	H23-N1-C2-C3 -55°; N1-C2-C3-C4 91°; C3-C4-C5-C6 -12°; C4-C5-C6-O7 76°; C5-C6-O7-H33 -124°; hydrogen bond O7-H···O20 1.87 Å; hydrogen bond O13-H···O10 1.83 Å	1.37
4	H23-N1-C2-C3 178°; N1-C2-C3-C4 -145°; C3-C4-C5-C6 -154°; C4-C5-C6-O7 173°; C5-C6-O7-H33 -180°; hydrogen bond O13-H···O10 1.80 Å	1.68
5	H23-N1-C2-C3 -57°; N1-C2-C3-C4 88°; C3-C4-C5-C6 -148°; C4-C5-C6-O7 178°; C5-C6-O7-H33 -143°; hydrogen bond O7-H···O20 1.92 Å; hydrogen bond N19-H···O10 2.15 Å	3.98

O/N=C(/CCc1ccccc1)c1ccncc1:

conformer	shape	relative energy (kcal/mol)
1	H18-O1-N2-C3 179°; N2-C3-C4-C5 -121°; C3-C4-C5-C6 57°; C4-C5-C6-C7 67°; N2-C3-C12-C13 -133°	0.00
2	H18-O1-N2-C3 178°; N2-C3-C4-C5 -123°; C3-C4-C5-C6 56°; C4-C5-C6-C7 -114°; N2-C3-C12-C13 49°	0.02
3	H18-O1-N2-C3 176°; N2-C3-C4-C5 -90°; C3-C4-C5-C6 -52°; C4-C5-C6-C7 -64°; N2-C3-C12-C13 -129°	0.28
4	H18-O1-N2-C3 176°; N2-C3-C4-C5 -116°; C3-C4-C5-C6 -177°; C4-C5-C6-C7 -91°; N2-C3-C12-C13 48°	0.59

O/N=C(\CCc1ccccc1)c1ccncc1:

conformer	shape	relative energy (kcal/mol)
1	H18-O1-N2-C3 -179°; N2-C3-C4-C5 -75°; C3-C4-C5-C6 -65°; C4-C5-C6-C7 -88°; N2-C3-C12-C13 159°	0.00
2	H18-O1-N2-C3 -179°; N2-C3-C4-C5 -84°; C3-C4-C5-C6 180°; C4-C5-C6-C7 -78°; N2-C3-C12-C13 166°	1.11
3	H18-O1-N2-C3 -179°; N2-C3-C4-C5 112°; C3-C4-C5-C6 -56°; C4-C5-C6-C7 -74°; N2-C3-C12-C13 159°	1.38
4	H18-O1-N2-C3 179°; N2-C3-C4-C5 -116°; C3-C4-C5-C6 53°; C4-C5-C6-C7 -111°; N2-C3-C12-C13 26°	1.44

NC(=O)[C@H]1CCC[C@@H](Br)O1:

conformer	shape	relative energy (kcal/mol)
1	H11-N1-C2-O3 -161°; N1-C2-C4-C5 -168°; C2 on C4 axial; Br9 on C8 axial	0.00
2	H11-N1-C2-O3 1°; N1-C2-C4-C5 -108°	1.44
3	H11-N1-C2-O3 -169°; N1-C2-C4-C5 -139°	3.12
4	H11-N1-C2-O3 161°; N1-C2-C4-C5 5°; C2 on C4 axial; Br9 on C8 axial	6.55

C[C@H](CC(F)(F)F)C(=O)O:

conformer	shape	relative energy (kcal/mol)
1	C1-C2-C3-C4 163°; C2-C3-C4-F5 -65°; C1-C2-C8-O9 81°; C2-C8-O10-H17 177°	0.00
2	C1-C2-C3-C4 169°; C2-C3-C4-F5 -61°; C1-C2-C8-O9 -103°; C2-C8-O10-H17 -178°	0.84
3	C1-C2-C3-C4 68°; C2-C3-C4-F5 51°; C1-C2-C8-O9 11°; C2-C8-O10-H17 -179°	1.02
4	C1-C2-C3-C4 -59°; C2-C3-C4-F5 71°; C1-C2-C8-O9 -5°; C2-C8-O10-H17 179°	1.43
5	C1-C2-C3-C4 69°; C2-C3-C4-F5 171°; C1-C2-C8-O9 106°; C2-C8-O10-H17 -3°	5.57

COC(=O)N1C[C@H](NC(C)=O)CC1=O:

conformer	shape	relative energy (kcal/mol)
1	C1-O2-C3-O4 -1°; O2-C3-N5-C6 178°; C6-C7-N8-C9 74°; C7-N8-C9-C10 -178°	0.00
2	C1-O2-C3-O4 -1°; O2-C3-N5-C6 -180°; C6-C7-N8-C9 172°; C7-N8-C9-C10 176°	0.25
3	C1-O2-C3-O4 1°; O2-C3-N5-C6 -178°; C6-C7-N8-C9 74°; C7-N8-C9-C10 -178°	0.95
4	C1-O2-C3-O4 0°; O2-C3-N5-C6 -178°; C6-C7-N8-C9 161°; C7-N8-C9-C10 178°	1.04
5	C1-O2-C3-O4 -1°; O2-C3-N5-C6 -2°; C6-C7-N8-C9 73°; C7-N8-C9-C10 -178°	1.21